Computed bond dissociation enthalpy by substituent (gas phase, 298.15 K, ±0.03 eV)

substituent: molecule, product, bond dissociation enthalpy (eV)
benzyl: OC(O)(CCc1ccccc1)c1ccncc1, O[C](O)c1ccncc1 + [CH2]Cc1ccccc1, 3.427
2-thienyl: OC(O)(Cc1cccs1)c1ccncc1, O[C](O)c1ccncc1 + [CH2]c1cccs1, 2.773
carboxymethyl: O=C(O)CCC(O)(O)c1ccncc1, [CH2]CC(=O)O + O[C](O)c1ccncc1, 3.470
H: CC(O)(O)c1ccncc1, [CH3] + O[C](O)c1ccncc1, 3.386
phenyl: OC(O)(Cc1ccccc1)c1ccncc1, O[C](O)c1ccncc1 + [CH2]c1ccccc1, 2.903